Enthalpies of isomers (calculated, gas phase, 298.15 K)

C10H16O2S (±0.2 kcal/mol)

| isomer | ΔH relative to the lowest isomer listed (kcal/mol) |
| --- | --- |
| C1C[C@@H]2CS[C@@H]3OCO[C@@H]3C[C@@H]2C1 | 0.0 |
| C1C[C@@H]2CS[C@@H]3OCO[C@H]3C[C@H]2C1 | 0.7 |
| C1C[C@@H]2CS[C@H]3OCO[C@@H]3C[C@@H]2C1 | 1.2 |
| C1C[C@@H]2CS[C@@H]3OCO[C@H]3C[C@@H]2C1 | 2.6 |

C6H6N6O2S (±0.7 kcal/mol)

| isomer | ΔH relative to the lowest isomer listed (kcal/mol) |
| --- | --- |
| COc1nc[nH]c1NC(=O)c1nnsn1 | 0.0 |
| O=S(=O)(Nc1ccccn1)c1nn[nH]n1 | 21.7 |
| OCCc1nnoc1/C=N/c1nnsn1 | 50.6 |

C14H20O (±0.2 kcal/mol)

| isomer | ΔH relative to the lowest isomer listed (kcal/mol) |
| --- | --- |
| COCc1cccc(/C=C/C(C)(C)C)c1 | 0.0 |
| COCc1cccc(/C=C\C(C)(C)C)c1 | 5.1 |

C8H7NO3 (±0.2 kcal/mol)

| isomer | ΔH relative to the lowest isomer listed (kcal/mol) |
| --- | --- |
| O=[N+]([O-])/C=C/Oc1ccccc1 | 0.0 |
| O=[N+]([O-])/C=C\Oc1ccccc1 | 3.6 |

C4H8O2S2 (±0.4 kcal/mol)

| isomer | ΔH relative to the lowest isomer listed (kcal/mol) |
| --- | --- |
| COC(=O)CSCS | 0.0 |
| O=C(CS)C[C@@H](O)S | 4.2 |
| CS/C=C/S(C)(=O)=O | 22.3 |
| COC(=S)C[S@@](C)=O | 29.5 |

C13H13N7O (±0.9 kcal/mol)

| isomer | ΔH relative to the lowest isomer listed (kcal/mol) |
| --- | --- |
| CC(=O)Nc1nnc(NCc2cncc3ncccc23)[nH]1 | 0.0 |
| Oc1[nH]nnc1NC[C@@H]1Cc2c(ccc3nccnc23)N1 | 29.1 |
| Cc1nc(COc2cn[nH]n2)ccc1/C=C\c1ncn[nH]1 | 41.6 |
| c1nc2ccc3nnncc3c2nc1CN[C@@H]1COCN1 | 58.9 |
| c1ccc(CCCc2nc(/N=N/c3cc[nH]n3)no2)nc1 | 71.8 |